# Electron affinities of radicals (computed, gas phase, 298.15 K, ±0.03 eV)

radical,anion,electron affinity (eV)
[CH2]S(=O)(=O)c1cccc(C(=O)NCC(F)(F)F)c1,[CH2-]S(=O)(=O)c1cccc(C(=O)NCC(F)(F)F)c1,2.636
CS(=O)(=O)c1cccc(C(=O)[N]CC(F)(F)F)c1,CS(=O)(=O)c1cccc(C(=O)[N-]CC(F)(F)F)c1,3.843
[CH2]S(=O)(=O)c1cccc(C(=O)NCC2CC2)c1,[CH2-]S(=O)(=O)c1cccc(C(=O)NCC2CC2)c1,2.573
CS(=O)(=O)c1cccc(C(=O)[N]CC2CC2)c1,CS(=O)(=O)c1cccc(C(=O)[N-]CC2CC2)c1,3.344
[CH2]S(=O)(=O)c1cccc(C(=O)NCC=O)c1,[CH2-]S(=O)(=O)c1cccc(C(=O)NCC=O)c1,2.654
CS(=O)(=O)c1cccc(C(=O)[N]CC=O)c1,CS(=O)(=O)c1cccc(C(=O)[N-]CC=O)c1,3.728
CS(=O)(=O)c1cccc(C(=O)N[CH]C=O)c1,CS(=O)(=O)c1cccc(C(=O)N[CH-]C=O)c1,2.309
[CH2]S(=O)(=O)c1cccc(C(=O)NCCl)c1,[CH2-]S(=O)(=O)c1cccc(C(=O)NCCl)c1,2.723
CS(=O)(=O)c1cccc(C(=O)[N]CCl)c1,CS(=O)(=O)c1cccc(C(=O)[N-]CCl)c1,3.879